Computed heats of reaction (gas phase, 298.15 K, ±2 kJ/mol)

| reaction | ΔH (kJ/mol) | Gibbs energy of reaction (kJ/mol) |
| --- | --- | --- |
| Cc1cc(C=O)on1 + [H][H] (hydrogen) → Cc1cc(CO)on1 | -74.7 | -40.0 |
| Cc1cc(C=O)on1 + CN (methylamine) → CN=Cc1cc(C)no1 + O (water) | -31.3 | -26.1 |